# Bond dissociation enthalpies, computed (isolated molecules, 298.15 K, machine-learned potential, ±0.02 eV)

## C=COC[SiH3]

bond: radicals formed | bond dissociation enthalpy (eV)
C-H: [CH]=COC[SiH3] + [H] (hydrogen atom) | 4.955
C-H: C=[C]OC[SiH3] + [H] (hydrogen atom) | 4.797
C-O: [CH]=C (vinyl radical) + [O]C[SiH3] | 4.064
Si-H: C=COC[SiH2] + [H] (hydrogen atom) | 4.026
C-H: C=CO[CH][SiH3] + [H] (hydrogen atom) | 4.008
C-Si: [CH2]OC=C + [SiH3] | 3.498
C-O: C=C[O] + [CH2][SiH3] | 2.557

## C=COC[Si](C)(C)C

C-H: [CH]=COC[Si](C)(C)C + [H] (hydrogen atom) | 4.901
C-H: C=[C]OC[Si](C)(C)C + [H] (hydrogen atom) | 4.762
C-H: [CH2][Si](C)(C)COC=C + [H] (hydrogen atom) | 4.385
C-Si: C=COC[Si](C)C + [CH3] (methyl radical) | 4.039
C-H: C=CO[CH][Si](C)(C)C + [H] (hydrogen atom) | 4.034
C-O: [CH]=C (vinyl radical) + C[Si](C)(C)C[O] | 3.982
C-Si: [CH2]OC=C + C[Si](C)C | 3.737
C-O: C=C[O] + [CH2][Si](C)(C)C | 2.610

## C=COCc1cccs1

C-H: C=COCc1cc[c]s1 + [H] (hydrogen atom) | 5.106
C-H: C=COCc1c[c]cs1 + [H] (hydrogen atom) | 5.000
C-H: C=COCc1[c]ccs1 + [H] (hydrogen atom) | 4.982
C-H: [CH]=COCc1cccs1 + [H] (hydrogen atom) | 4.853
C-H: C=[C]OCc1cccs1 + [H] (hydrogen atom) | 4.727
C-C: [CH2]OC=C + [c]1cccs1 | 4.532
C-O: [CH]=C (vinyl radical) + [O]Cc1cccs1 | 4.362
C-H: C=CO[CH]c1cccs1 + [H] (hydrogen atom) | 3.633
C-O: C=C[O] + [CH2]c1cccs1 | 2.119

## CC#CCOC=CN

C-C: [CH3] (methyl radical) + [C]#CCOC=CN | 5.448
C-C: [C]#CC + [CH2]OC=CN | 5.154
C-H: CC#CCO[C]=CN + [H] (hydrogen atom) | 4.829
C-H: CC#CCOC=[C]N + [H] (hydrogen atom) | 4.615
C-N: [CH]=COCC#CC + [NH2] (amino radical) | 4.374
C-O: CC#CC[O] + [CH]=CN | 4.324
C-H: [CH2]C#CCOC=CN + [H] (hydrogen atom) | 3.944
C-H: CC#C[CH]OC=CN + [H] (hydrogen atom) | 3.659
N-H: CC#CCOC=C[NH] + [H] (hydrogen atom) | 3.632
C-O: [CH2]C#CC + NC=C[O] | 1.521

## CC(=O)C=COCN

C-H: CC(=O)[C]=COCN + [H] (hydrogen atom) | 4.839
C-H: CC(=O)C=[C]OCN + [H] (hydrogen atom) | 4.684
N-H: CC(=O)C=COC[NH] + [H] (hydrogen atom) | 4.484
C-O: [CH]=CC(C)=O + NC[O] | 4.433
C-C: C[C]=O (acetyl radical) + [CH]=COCN | 4.351
C-H: [CH2]C(=O)C=COCN + [H] (hydrogen atom) | 4.221
C-H: CC(=O)C=CO[CH]N + [H] (hydrogen atom) | 4.173
C-N: [CH2]OC=CC(C)=O + [NH2] (amino radical) | 3.938
C-C: [CH3] (methyl radical) + NCOC=C[C]=O | 3.591
C-O: CC(=O)C=C[O] + [CH2]N | 2.822

## CC(=O)CCOC=CS

C-H: CC(=O)CCO[C]=CS + [H] (hydrogen atom) | 4.650
C-H: CC(=O)CCOC=[C]S + [H] (hydrogen atom) | 4.534
C-O: CC(=O)CC[O] + [CH]=CS | 4.375
C-H: [CH2]C(=O)CCOC=CS + [H] (hydrogen atom) | 4.201
C-H: CC(=O)C[CH]OC=CS + [H] (hydrogen atom) | 4.176
C-H: CC(=O)[CH]COC=CS + [H] (hydrogen atom) | 4.077
C-S: [CH]=COCCC(C)=O + [SH] (sulfanyl radical) | 3.795
C-C: [CH3] (methyl radical) + O=[C]CCOC=CS | 3.732
C-C: C[C]=O (acetyl radical) + [CH2]COC=CS | 3.674
C-C: [CH2]C(C)=O + [CH2]OC=CS | 3.577
S-H: CC(=O)CCOC=C[S] + [H] (hydrogen atom) | 3.297
C-O: [CH2]CC(C)=O + [O]C=CS | 2.336

## CC=COCC#N

C-C: [CH2]OC=CC + [C]#N | 4.926
C-H: CC=[C]OCC#N + [H] (hydrogen atom) | 4.771
C-H: C[C]=COCC#N + [H] (hydrogen atom) | 4.722
C-C: [CH3] (methyl radical) + [CH]=COCC#N | 4.427
C-O: [CH]=CC + N#CC[O] | 4.388
C-H: CC=CO[CH]C#N + [H] (hydrogen atom) | 3.832
C-H: [CH2]C=COCC#N + [H] (hydrogen atom) | 3.771
C-O: CC=C[O] + [CH2]C#N | 2.152

## CC=COCF

C-F: [CH2]OC=CC + [F] (fluorine atom) | 5.001
C-H: CC=[C]OCF + [H] (hydrogen atom) | 4.812
C-H: C[C]=COCF + [H] (hydrogen atom) | 4.776
C-C: [CH3] (methyl radical) + [CH]=COCF | 4.466
C-H: CC=CO[CH]F + [H] (hydrogen atom) | 4.316
C-O: [CH]=CC + [O]CF | 4.188
C-H: [CH2]C=COCF + [H] (hydrogen atom) | 3.741
C-O: CC=C[O] + [CH2]F | 2.950